**Calculated conformers of CC(=O)OCNC(=O)c1cccc(C(N)=O)c1 (isolated molecules, atoms numbered as in the SMILES, hydrogens last, ±0.4 kJ/mol)**

conformer: shape | ΔE (kJ/mol)
1: C1-C2-O4-C5 -180°; C2-O4-C5-N6 -68°; O4-C5-N6-C7 -87°; C5-N6-C7-O8 -6°; N6-C7-C9-C10 19° | 0.0
2: C1-C2-O4-C5 -180°; C2-O4-C5-N6 68°; O4-C5-N6-C7 86°; C5-N6-C7-O8 7°; N6-C7-C9-C10 -20° | 0.1
3: C1-C2-O4-C5 -178°; C2-O4-C5-N6 -68°; O4-C5-N6-C7 -89°; C5-N6-C7-O8 -4°; N6-C7-C9-C10 -166° | 2.1
4: C1-C2-O4-C5 -179°; C2-O4-C5-N6 -68°; O4-C5-N6-C7 -86°; C5-N6-C7-O8 -6°; N6-C7-C9-C10 -161° | 2.1
5: C1-C2-O4-C5 179°; C2-O4-C5-N6 65°; O4-C5-N6-C7 89°; C5-N6-C7-O8 10°; N6-C7-C9-C10 -159° | 3.1